**Electron affinities of radicals (computed, isolated molecules, 298.15 K, from a machine-learned potential, ±0.02 eV)**

radical	anion	electron affinity (eV)
[O]Cc1cnn[nH]1	[O-]Cc1cnn[nH]1	2.849
OCC1=CN=N[N]1	OCc1cnn[n-]1	3.659
CN(C)N1CC(c2ccccc2)[CH]C1=O	CN(C)N1CC(c2ccccc2)[CH-]C1=O	1.864
C=CCCCCO[O]	C=CCCCCO[O-]	1.438
[CH2]C(=O)CN(C)C(=O)CC(C)(C)C	[CH2-]C(=O)CN(C)C(=O)CC(C)(C)C	2.365
CC(=O)[CH]N(C)C(=O)CC(C)(C)C	CC(=O)[CH-]N(C)C(=O)CC(C)(C)C	2.103
CC(=O)CN(C)C(=O)[CH]C(C)(C)C	CC(=O)CN(C)C(=O)[CH-]C(C)(C)C	1.923
COC(=O)[CH]CCCCC1CC1	COC(=O)[CH-]CCCCC1CC1	1.677
C=C=C[S]	C=C=C[S-]	2.180
C=CCCC(C[NH])CC(=O)OC	C=CCCC(C[NH-])CC(=O)OC	1.056
C=CCCC([CH]C(=O)OC)CN	C=CCCC([CH-]C(=O)OC)CN	1.867